Computed effects of one substituent (isolated molecules, 298.15 K, ±0.6 kcal/mol)

**Bond dissociation enthalpy**

substituent,molecule,product,bond dissociation enthalpy (kcal/mol)
dimethylamino,CN(C)c1ccc(CN)cc1,CN(C)c1[c]cc(CN)cc1 + [H],111.0
tert-butyl,CC(C)(C)c1ccc(CN)cc1,CC(C)(C)c1[c]cc(CN)cc1 + [H],111.1
4-methylphenyl,Cc1ccc(-c2ccc(CN)cc2)cc1,Cc1ccc(-c2[c]cc(CN)cc2)cc1 + [H],112.1
4-methoxyphenyl,COc1ccc(-c2ccc(CN)cc2)cc1,COc1ccc(-c2[c]cc(CN)cc2)cc1 + [H],112.2
aminomethyl,NCc1ccc(CN)cc1,NCc1[c]cc(CN)cc1 + [H],112.3
benzyl,NCc1ccc(Cc2ccccc2)cc1,NCc1c[c]c(Cc2ccccc2)cc1 + [H],112.4
hydroxymethyl,NCc1ccc(CO)cc1,NCc1c[c]c(CO)cc1 + [H],112.5
acetamido,CC(=O)Nc1ccc(CN)cc1,CC(=O)Nc1[c]cc(CN)cc1 + [H],112.9
amino,NCc1ccc(N)cc1,NCc1c[c]c(N)cc1 + [H],113.0
formyl,NCc1ccc(C=O)cc1,NCc1c[c]c(C=O)cc1 + [H],113.0
methylsulfonyl,CS(=O)(=O)c1ccc(CN)cc1,CS(=O)(=O)c1[c]cc(CN)cc1 + [H],114.0
fluoro,NCc1ccc(F)cc1,NCc1c[c]c(F)cc1 + [H],114.8

**Deprotonation enthalpy**

substituent,molecule,product,deprotonation enthalpy (kcal/mol)
4-cyanophenyl,N#Cc1ccc(CC(N)C(N)=O)cc1,N#Cc1ccc(C[C-](N)C(N)=O)cc1,363.2
cyanomethyl,N#CCCC(N)C(N)=O,N#CCC[C-](N)C(N)=O,366.2
dimethylamino,CN(C)CC(N)C(N)=O,CN(C)C[C-](N)C(N)=O,372.7
aminomethyl,NCCC(N)C(N)=O,NCC[C-](N)C(N)=O,372.9
methyl,CCC(N)C(N)=O,CC[C-](N)C(N)=O,376.7
H,CC(N)C(N)=O,C[C-](N)C(N)=O,378.3